**Computed electron affinities of radicals (gas phase, 298.15 K, from a machine-learned potential, ±2 kJ/mol)**

radical	anion	electron affinity (kJ/mol)
CC(C)(C)C([CH]C=O)CC=O	CC(C)(C)C([CH-]C=O)CC=O	207